# Bonds broken and formed, computed (isolated molecules, 298.15 K, bond dissociation enthalpies in kJ/mol, ±2 kJ/mol)

C=Cc1cccc(SC)c1F + O (water) → CSc1cccc(O)c1F + C=C (ethylene); broken C-C in C=Cc1cccc(SC)c1F 491.4, O-H in O (water) 496.4; formed C-O in CSc1cccc(O)c1F 471.5, C-H in C=C (ethylene) 462.1; ΔH 987.8 - 933.6 = 54.2 kJ/mol